Calculated positions (Å), molecules relaxed and distorted. Atoms in the order of the SMILES, hydrogens last

CC(=O)N[C@H](Br)CCC=O:

Relaxed:
Positions:
C1 -2.998 0.921 0.566
C2 -1.702 1.433 -0.008
O3 -1.568 2.565 -0.426
N4 -0.665 0.536 0.010
C5 0.594 0.882 -0.510
Br6 0.677 0.593 -2.494
C7 1.765 0.166 0.152
C8 2.051 -1.281 -0.227
C9 1.072 -2.331 0.195
O10 -0.012 -2.136 0.699
H11 -3.141 1.366 1.549
H12 -3.016 -0.162 0.662
H13 -3.811 1.249 -0.074
H14 -0.803 -0.415 0.318
H15 0.705 1.958 -0.450
H16 2.659 0.740 -0.088
H17 1.608 0.245 1.231
H18 2.166 -1.382 -1.310
H19 3.016 -1.579 0.194
H20 1.405 -3.367 0.011

7.766 eV higher:
Positions:
C1 -2.923 0.833 0.624
C2 -1.654 1.447 -0.238
O3 -1.618 2.672 -0.392
N4 -0.604 0.522 -0.154
C5 0.442 0.786 -0.449
Br6 0.653 0.700 -2.623
C7 1.740 0.088 0.057
C8 2.047 -1.296 -0.282
C9 1.076 -2.135 0.211
O10 0.009 -2.141 0.683
H11 -3.232 1.296 1.474
H12 -3.001 -0.033 0.653
H13 -3.721 1.184 -0.019
H14 -0.738 -0.516 0.352
H15 0.755 1.991 -0.537
H16 2.803 0.808 0.064
H17 1.766 0.247 1.317
H18 2.237 -1.325 -1.295
H19 2.996 -1.534 0.162
H20 1.517 -3.256 0.075

Fc1ccc(/C=C\C=C\C(F)F)cc1:

Relaxed:
Positions:
F1 -4.695 -0.514 -0.527
C2 -3.374 -0.517 -0.765
C3 -2.519 -0.981 0.217
C4 -1.153 -0.979 -0.038
C5 -0.645 -0.514 -1.255
C6 0.795 -0.507 -1.553
C7 1.791 -0.150 -0.722
C8 1.632 0.398 0.612
C9 2.660 0.633 1.436
C10 2.461 1.231 2.779
F11 3.191 2.374 2.903
F12 2.913 0.386 3.747
C13 -1.550 -0.080 -2.231
C14 -2.917 -0.068 -1.991
H15 -2.921 -1.347 1.148
H16 -0.476 -1.372 0.707
H17 1.067 -0.811 -2.558
H18 2.808 -0.235 -1.084
H19 0.631 0.658 0.936
H20 3.681 0.393 1.166
H21 1.420 1.467 2.996
H22 -1.175 0.263 -3.185
H23 -3.620 0.276 -2.734

1.678 eV higher:
Positions:
F1 -4.697 -0.525 -0.570
C2 -3.438 -0.509 -0.810
C3 -2.461 -0.986 0.184
C4 -1.135 -0.956 0.001
C5 -0.700 -0.524 -1.314
C6 0.782 -0.477 -1.533
C7 1.878 -0.202 -0.739
C8 1.635 0.412 0.584
C9 2.644 0.592 1.425
C10 2.417 1.240 2.848
F11 3.212 2.424 2.885
F12 2.925 0.323 3.730
C13 -1.499 -0.085 -2.229
C14 -2.921 -0.077 -1.972
H15 -2.901 -1.316 1.158
H16 -0.448 -1.340 0.733
H17 1.145 -0.820 -2.551
H18 2.865 -0.202 -1.097
H19 0.627 0.707 1.019
H20 3.637 0.385 1.101
H21 1.411 1.393 2.984
H22 -1.190 0.297 -3.265
H23 -3.563 0.300 -2.723

C/C=C/C(=O)CNC(C)=O:

0.545 eV higher:
Positions:
C1 3.927 -1.065 -0.664
C2 2.508 -0.655 -0.419
C3 1.880 0.304 -1.090
C4 0.431 0.696 -0.874
O5 -0.046 1.578 -1.489
C6 -0.353 -0.030 0.166
N7 -1.679 0.508 0.251
C8 -2.586 0.013 1.127
C9 -3.929 0.695 1.086
O10 -2.341 -0.823 1.869
H11 4.487 -0.967 0.312
H12 4.000 -2.104 -1.032
H13 4.371 -0.519 -1.421
H14 1.926 -1.211 0.332
H15 2.381 0.871 -1.874
H16 0.153 0.056 1.138
H17 -0.359 -1.101 -0.053
H18 -1.880 1.277 -0.388
H19 -4.167 1.088 2.026
H20 -4.016 1.466 0.308
H21 -4.675 -0.048 0.851

Relaxed:
Positions:
C1 3.903 -1.067 -0.675
C2 2.485 -0.670 -0.443
C3 1.860 0.311 -1.103
C4 0.460 0.701 -0.876
O5 -0.046 1.603 -1.519
C6 -0.346 -0.039 0.171
N7 -1.671 0.505 0.223
C8 -2.581 0.029 1.104
C9 -3.937 0.686 1.069
O10 -2.313 -0.878 1.877
H11 4.481 -0.974 0.245
H12 3.962 -2.111 -0.981
H13 4.367 -0.451 -1.442
H14 1.944 -1.229 0.313
H15 2.372 0.888 -1.864
H16 0.148 0.045 1.143
H17 -0.370 -1.105 -0.069
H18 -1.875 1.258 -0.413
H19 -4.150 1.092 2.055
H20 -4.006 1.479 0.329
H21 -4.685 -0.074 0.855